**Calculated acidities of CC(=O)OCN(C)C(=O)CCN (isolated molecules, 298.15 K, ±0.02 eV)**

ion formed                 atom  deprotonation enthalpy (eV)
[CH2-]C(=O)OCN(C)C(=O)CCN  C     15.693
CC(=O)OCN(C)C(=O)[CH-]CN   C     15.754
CC(=O)OCN(C)C(=O)CC[NH-]   N     16.629